Boat cut from diamond, C11H20, heated, 1.5 ps at each temperature, computed

| temperature (K) | bonds left from before heating | pieces | outcome |
| --- | --- | --- | --- |
| 300 | 100% | 1 | holds its shape |
| 700 | 100% | 1 | holds its shape |
| 1100 | 100% | 1 | holds its shape |
| 1600 | 100% | 1 | holds its shape |
| 2200 | 100% | 1 | holds its shape |

---

Elephant cut from gallium nitride, Ga26N26, heated, 1.5 ps at each temperature

| temperature (K) | bonds left from before heating | pieces | outcome |
| --- | --- | --- | --- |
| 300 | 95% | 1 | bends but holds |
| 700 | 89% | 1 | bends but holds |
| 1100 | 71% | 3 | loses a piece |
| 1600 | 74% | 3 | loses a piece |
| 2200 | 66% | 3 | loses its order and sheds a piece |

Pieces at the end of 1100 K: Ga26N22 and 2 N2 (nitrogen)

---

House cut from zinc sulfide, Zn20S20, heated, 1.5 ps at each temperature

| temperature (K) | bonds left from before heating | pieces | outcome |
| --- | --- | --- | --- |
| 300 | 100% | 1 | bends but holds |
| 700 | 97% | 1 | bends but holds |
| 1100 | 89% | 1 | bends but holds |
| 1600 | 79% | 1 | rearranges |
| 2200 | 66% | 1 | loses its order |

---

Snowman cut from table salt, Na16Cl16, heated, 1.5 ps at each temperature

| temperature (K) | bonds left from before heating | pieces | outcome |
| --- | --- | --- | --- |
| 300 | 93% | 1 | bends but holds |
| 700 | 85% | 1 | rearranges |
| 1100 | 70% | 1 | loses its order |
| 1600 | 54% | 1 | loses its order and draws into a ball |
| 2200 | 41% | 2 | loses its order and sheds a piece |

Pieces at the end of 2200 K: Na15Cl15 and NaCl

Relaxed (Å):
Na -2.29 -2.79 0.42
Cl -3.42 -3.14 2.76
Na -2.19 0.46 -3.11
Cl -3.10 -0.97 -1.17
Na -4.46 -1.00 3.85
Cl -4.24 -0.12 6.31
Na -3.29 0.81 8.59
Cl -2.60 2.77 -1.92
Na -2.40 1.20 0.23
Cl -2.45 0.50 2.83
Cl -2.47 2.95 9.87
Cl 0.22 -2.08 1.09
Na -1.16 -1.99 3.31
Cl 0.43 0.55 -3.08
Na 1.27 -0.44 -0.77
Cl 0.49 -0.66 4.75
Na -1.82 0.60 5.59
Cl -0.70 0.45 8.02
Na -0.14 1.66 10.36
Cl 1.72 1.66 12.13
Na -0.05 2.86 -1.98
Cl 0.46 2.07 0.49
Na -0.02 1.85 3.14
Cl -0.81 3.06 5.32
Na -0.94 3.59 7.86
Cl 1.65 3.26 8.42
Na 3.02 3.05 10.56
Cl 3.57 -0.21 0.49
Na 2.25 -0.79 2.72
Na 1.34 1.56 6.28
Na 3.07 2.17 1.25
Cl 2.63 1.84 3.76